Electron affinities of radicals, computed (gas phase, 298.15 K, ±0.02 eV)

| radical | anion | electron affinity (eV) |
| --- | --- | --- |
| CC(C)(C)c1cccc(C[NH])c1 | CC(C)(C)c1cccc(C[NH-])c1 | 1.006 |